Reaction enthalpies from bond strengths, computed (gas phase, 298.15 K, bond dissociation enthalpies in kcal/mol, ±0.5 kcal/mol)

O=CC(=O)CC(=O)O + Cl -> O=C(O)CC(=O)C(=O)Cl + [H][H]
Broken: C-H in O=CC(=O)CC(=O)O 87.4, Cl-H in Cl 103.0
Formed: C-Cl in O=C(O)CC(=O)C(=O)Cl 78.8, H-H in [H][H] 104.1
ΔH = 190.4 - 182.9 = 7.5 kcal/mol

NC(=O)n1cnnn1 + [H][H] -> NC=O + c1nnn[nH]1
Broken: C-N in NC(=O)n1cnnn1 100.7, H-H in [H][H] 104.1
Formed: C-H in NC=O 93.8, N-H in c1nnn[nH]1 111.6
ΔH = 204.8 - 205.4 = -0.6 kcal/mol